Calculated positions (Å), relaxed molecules. Atoms in no particular order

{"atoms": ["H", "O", "C", "H", "C", "C", "C", "H", "N", "H", "H", "H", "C", "C", "C", "C", "C", "H", "N", "H", "C", "H", "C", "H", "C", "C", "O"],
 "positions": [[-2.687, -2.202, 0.686], [-2.237, 0.237, 0.634], [-0.535, 2.149, -1.37], [-0.667, 1.978, 1.408], [-0.686, 2.682, -2.648], [1.518, 2.373, -3.138], [-1.139, -0.051, 1.06], [2.765, 1.486, -1.619], [-0.144, -4.178, 1.693], [0.338, 0.849, 2.346], [1.284, -1.143, 1.935], [1.724, -3.549, 2.267], [-0.757, -1.477, 1.291], [-0.122, 1.037, 1.378], [1.776, 1.822, -1.893], [0.727, 1.709, -0.982], [0.754, -3.22, 1.922], [-1.656, 3.027, -2.979], [0.311, 2.801, -3.525], [-2.063, -4.586, 1.078], [-1.349, -3.793, 1.258], [-1.393, 2.07, -0.718], [0.501, -1.862, 1.742], [2.314, 2.479, -3.864], [-1.702, -2.471, 1.039], [1.008, 1.117, 0.361], [2.117, 0.713, 0.64]]}

Bonds of each atom but hydrogen, with their lengths:
O2: C7 1.212
C3: C5 1.393, C16 1.392, H22 1.081
C5: C3 1.393, H18 1.081, N19 1.333
C6: C15 1.386, N19 1.338, H24 1.083
C7: O2 1.212, C13 1.494, C14 1.523
N9: C17 1.333, C21 1.338
C13: C7 1.494, C23 1.391, C25 1.394
C14: H4 1.088, C7 1.523, H10 1.088, C26 1.522
C15: C6 1.386, H8 1.080, C16 1.394
C16: C3 1.392, C15 1.394, C26 1.494
C17: N9 1.333, H12 1.081, C23 1.393
N19: C5 1.333, C6 1.338
C21: N9 1.338, H20 1.082, C25 1.386
C23: H11 1.080, C13 1.391, C17 1.393
C25: H1 1.080, C13 1.394, C21 1.386
C26: C14 1.522, C16 1.494, O27 1.213
O27: C26 1.213

Double bonds: O2=C7, C26=O27
Aromatic bonds: C3:C5, C3:C16, C5:N19, C6:C15, C6:N19, N9:C17, N9:C21, C13:C23, C13:C25, C15:C16, C17:C23, C21:C25

SMILES: O=C(CC(=O)c1ccncc1)c1ccncc1

Atoms in the order of the SMILES: O2, C7, C14, C26, O27, C16, C15, C6, N19, C5, C3, C13, C23, C17, N9, C21, C25

{"atoms": ["C", "O", "H", "O", "C", "C", "F", "N", "O", "C", "H", "H", "C", "C", "H", "H", "H", "C", "H", "C", "C", "H", "C", "H", "H"],
 "positions": [[2.714, -2.043, -1.46], [-0.621, 3.313, -0.568], [-0.025, -2.72, 0.377], [-1.754, 0.508, 2.664], [0.561, -0.764, -0.284], [-2.816, 0.952, 1.799], [3.762, -2.665, -2.026], [-0.581, -0.159, 0.293], [-1.558, 1.524, -1.513], [2.591, -0.675, -1.59], [-1.351, 2.538, 2.19], [-3.107, 0.239, 1.04], [-0.502, 1.245, 0.636], [-1.49, 1.562, 1.744], [1.915, -3.863, -0.673], [-3.617, 1.475, 2.301], [0.497, 1.541, 0.965], [-0.877, 2.143, -0.545], [-0.909, -0.683, 1.097], [1.788, -2.794, -0.758], [0.71, -2.148, -0.172], [3.331, -0.12, -2.147], [1.507, -0.032, -0.998], [1.416, 1.039, -1.11], [-1.586, 0.584, -1.262]]}

Bonds of each atom but hydrogen, with their lengths:
C1: F7 1.344, C10 1.380, C20 1.384
O2: C18 1.198
O4: C6 1.440, C14 1.424
C5: N8 1.415, C21 1.396, C23 1.393
C6: O4 1.440, H12 1.081, C14 1.461, H16 1.080
F7: C1 1.344
N8: C5 1.415, C13 1.447, H19 1.014
O9: C18 1.336, H25 0.973
C10: C1 1.380, H22 1.080, C23 1.392
C13: N8 1.447, C14 1.518, H17 1.093, C18 1.530
C14: O4 1.424, C6 1.461, H11 1.082, C13 1.518
C18: O2 1.198, O9 1.336, C13 1.530
C20: C1 1.384, H15 1.080, C21 1.387
C21: H3 1.081, C5 1.396, C20 1.387
C23: C5 1.393, C10 1.392, H24 1.081

Double bond: O2=C18
Aromatic bonds: C1:C10, C1:C20, C5:C21, C5:C23, C10:C23, C20:C21

SMILES: O=C(O)[C@H](Nc1ccc(F)cc1)[C@H]1CO1

Atoms in the order of the SMILES: O2, C18, O9, C13, N8, C5, C21, C20, C1, F7, C10, C23, C14, C6, O4

{"atoms": ["C", "H", "H", "H", "C", "H", "C", "C", "C", "H", "C", "H", "C", "O", "H", "C", "O", "H", "H", "H", "H", "H", "O", "C", "C", "C"],
 "positions": [[-0.861, -3.165, 0.998], [-1.386, -3.94, 1.526], [-1.044, -3.668, -1.17], [-2.165, 0.249, -0.354], [-0.177, -2.035, 1.555], [-0.361, 2.359, 1.01], [-2.033, 1.21, 0.125], [-0.716, -3.066, -0.344], [2.472, -0.219, -0.25], [1.217, 0.326, 1.41], [-0.646, 1.789, 0.135], [2.435, -0.911, -1.092], [0.461, 0.997, -0.486], [1.69, 2.952, -1.297], [-2.657, 1.373, 0.99], [-1.7, 2.392, -0.742], [0.007, -1.957, -0.666], [3.252, -0.525, 0.441], [-0.079, -1.772, 2.593], [-1.607, 2.232, -1.806], [0.097, 0.516, -1.4], [-2.094, 3.356, -0.462], [2.798, 1.091, -0.733], [1.667, 1.828, -0.894], [1.097, -0.077, 0.402], [0.329, -1.338, 0.507]]}

Bonds of each atom but hydrogen, with their lengths:
C1: H2 1.075, C5 1.434, C8 1.353
C5: C1 1.434, H19 1.075, C26 1.357
C7: H4 1.082, C11 1.503, H15 1.079, C16 1.503
C8: C1 1.353, H3 1.073, O17 1.362
C9: H12 1.091, H18 1.086, O23 1.434, C25 1.528
C11: H6 1.082, C7 1.503, C13 1.496, C16 1.498
C13: C11 1.496, H21 1.095, C24 1.520, C25 1.532
O14: C24 1.194
C16: C7 1.503, C11 1.498, H20 1.080, H22 1.078
O17: C8 1.362, C26 1.365
O23: C9 1.434, C24 1.360
C24: C13 1.520, O14 1.194, O23 1.360
C25: C9 1.528, H10 1.092, C13 1.532, C26 1.480
C26: C5 1.357, O17 1.365, C25 1.480

Double bond: O14=C24
Aromatic bonds: C1:C5, C1:C8, C5:C26, C8:O17, O17:C26

SMILES: O=C1OC[C@H](c2ccco2)[C@H]1C1CC1

Atoms in the order of the SMILES: O14, C24, O23, C9, C25, C26, C5, C1, C8, O17, C13, C11, C7, C16